**Geometry (computed, gas phase, Å, at the energy minimum)**

34
C12H20S2
C 2.057 0.638 -0.505
H 1.619 -0.751 1.827
C 0.998 2.348 -2.012
H -0.510 -2.280 2.595
H -0.354 -0.106 -1.775
C -2.980 -2.634 1.405
H -3.278 -2.668 2.451
H 3.075 1.747 -2.058
C -1.001 0.164 -0.936
S -1.607 -3.778 1.112
C 0.028 -1.557 0.621
H 0.710 1.600 -2.755
H -3.803 -2.985 0.787
S -2.615 -0.883 1.042
H 1.271 1.640 1.193
C 0.943 0.837 0.522
C -1.233 -1.106 -0.123
H 0.019 -0.124 2.198
H 1.811 -0.185 -1.181
C 2.285 1.906 -1.323
H 2.974 0.349 0.014
C 0.686 -0.401 1.376
H -1.548 -1.899 -0.800
H 1.163 3.278 -2.559
C -0.257 -2.692 1.617
H -1.948 0.498 -1.365
H 2.626 2.704 -0.656
H 0.716 -1.937 -0.142
H 0.618 -3.327 1.743
H 0.140 3.373 -0.340
C -0.364 1.299 -0.137
H -1.053 2.822 -1.504
H -1.061 1.568 0.665
C -0.126 2.541 -0.998
SMILES: C1CC[C@@H]2C[C@H]3CSCS[C@H]3C[C@@H]2C1

40
C13H17N5O4S
C 0.937 -2.229 0.206
H -1.167 2.058 -2.316
C -0.057 0.306 -3.808
O 0.952 -0.322 -4.566
H 0.374 3.374 -0.859
H 0.432 -4.026 -2.395
H 0.958 -1.236 -4.261
H -1.348 3.657 -0.544
C 0.533 -3.138 -1.786
C -1.777 1.265 0.575
O -0.636 -1.464 2.257
H -1.002 -0.238 -3.891
C -0.368 -0.104 6.006
C 0.310 -1.665 4.708
H -1.757 0.524 -1.701
H -0.542 0.878 6.417
C 0.432 -1.958 2.446
C 0.813 -0.952 -0.302
H -0.199 1.296 -4.242
H -2.731 1.725 0.280
O 1.004 -2.177 3.649
C -0.903 1.206 -1.676
H -1.890 0.183 0.576
N -0.267 -2.481 5.544
C 0.501 -0.858 -1.656
N 0.365 -1.970 -2.399
C 1.579 1.315 -2.207
H 1.838 1.491 -1.165
C -0.462 3.085 -0.227
N 0.811 -3.334 -0.498
H 1.444 2.279 -2.699
N -0.682 1.651 -0.303
O 1.289 -2.426 1.533
H 2.404 0.802 -2.699
C 0.300 0.487 -2.327
H -0.226 3.362 0.799
H 0.909 -0.071 0.312
H -1.547 1.573 1.594
S -0.921 -1.547 6.727
N 0.298 -0.321 4.902
SMILES: CN(C)C[C@](C)(CO)c1cc(OC(=O)Oc2ncsn2)ncn1

34
C11H14N2O6S
H -5.546 -2.959 -1.500
C 3.568 1.599 -1.533
H 3.598 0.528 -1.351
O 3.265 -0.016 1.270
S -2.016 -3.181 -2.689
H -3.930 -1.757 -2.946
C 1.566 1.210 2.523
C 3.692 2.362 -0.232
H 2.499 -0.462 0.884
O -1.542 0.636 0.618
N -1.479 2.488 2.091
C -3.799 -2.811 -2.712
H -4.076 -2.595 -0.591
H 3.708 3.435 -0.418
H -4.181 -3.416 -3.534
O -0.853 3.095 2.951
H 1.377 2.186 2.957
H 1.708 0.488 3.329
H 2.628 1.847 -2.022
C -1.135 -1.282 -0.698
C -0.831 1.350 1.526
H 4.385 1.864 -2.204
C -1.521 -2.073 -1.532
C 2.843 1.250 1.686
N 0.461 -0.306 0.865
C -4.485 -3.190 -1.413
O -2.594 2.767 1.681
H -3.474 -4.791 -1.014
H 3.666 1.641 2.289
C -0.691 -0.350 0.262
O 2.574 2.117 0.620
O -4.401 -4.571 -1.145
C 0.401 0.804 1.694
H 4.614 2.092 0.288
SMILES: CCO[C@H](O)Cc1nc(C#CSCCO)oc1[N+](=O)[O-]

21
C6H10F3NO
H 1.609 -2.401 0.282
C -1.009 -0.393 0.398
H -0.798 -2.398 -0.087
O 1.898 -0.399 0.407
H -2.086 -0.488 0.542
H -0.427 2.769 -0.388
H -1.982 1.548 1.916
C -0.889 1.472 1.854
H -1.963 1.896 -0.570
N -0.459 0.917 0.574
F 0.907 -2.632 -2.185
C 1.513 -1.566 -1.638
H -0.534 0.838 2.662
H -0.464 2.467 1.974
H 1.243 0.324 0.499
C 1.207 -1.477 -0.144
F 1.092 -0.483 -2.299
F 2.819 -1.691 -1.862
H -0.522 1.369 -1.468
C -0.872 1.786 -0.529
C -0.284 -1.458 0.063
SMILES: CN(C)/C=C\[C@H](O)C(F)(F)F

37
C13H17BN2O4
N 1.132 -0.114 1.092
C -2.442 0.966 -0.883
C -2.354 -1.368 -1.424
C -1.754 -0.244 -0.898
O -5.655 -2.530 -2.985
C -3.653 -1.265 -1.933
H 1.224 2.707 1.618
H -6.111 -1.695 -2.892
N -3.677 1.088 -1.363
H 0.759 0.513 3.017
H 4.728 1.121 1.499
C 2.708 1.221 2.394
H -1.823 -2.310 -1.442
O -0.442 -0.343 -0.470
C 3.515 -0.385 0.558
H 1.909 -1.693 -0.071
O -1.032 0.442 1.583
C 2.079 -0.628 0.100
O -3.654 -3.676 -2.612
H -5.257 0.147 -2.245
C -4.252 -0.008 -1.866
H 3.840 2.958 0.172
C 3.688 0.975 1.211
C -0.181 0.038 0.826
B -4.366 -2.519 -2.535
C 1.613 0.174 2.436
H 1.898 -0.120 -0.844
H -4.174 -4.390 -2.985
H 3.815 -1.155 1.272
H 1.986 -0.749 2.890
H 2.690 3.428 2.298
C 3.108 2.219 0.488
H 4.169 -0.492 -0.309
H 2.480 1.972 -0.366
H 3.171 1.293 3.378
C 2.295 2.569 1.759
H -1.980 1.851 -0.469
SMILES: O=C(Oc1cncc(B(O)O)c1)N1CC[C@H]2CC[C@H]2C1

19
C9H7Cl2N
Cl -1.406 -1.855 4.372
H 1.232 0.446 -3.401
C 0.004 -0.701 0.248
C -1.165 -0.147 0.774
C -1.604 -0.503 2.043
C 0.711 -1.642 0.998
H -2.514 -0.088 2.450
C -0.865 -1.412 2.788
C 0.446 0.835 -1.409
C 0.291 -1.987 2.273
H 1.597 -2.088 0.570
H 0.508 3.298 -2.462
C 0.883 1.223 -2.736
H 0.844 -2.702 2.864
H -1.751 0.538 0.178
Cl 1.354 3.039 -4.659
H 0.100 1.631 -0.742
N 0.483 -0.388 -1.038
C 0.852 2.505 -3.109
SMILES: Cl/C=C/C=N/c1ccc(Cl)cc1